Computed geometry and vibrations (isolated molecules, Å, at the energy minimum):

CC(=O)NN1CCN(C=O)CC1, C7H13N3O2

25
CC(=O)NN1CCN(C=O)CC1
N 0.5934 0.7678 -1.5669
H -1.1455 -0.6517 3.8067
H 0.8806 -1.7018 -0.9744
C 0.6907 -1.7015 1.1658
H 0.5417 1.8693 -3.8443
H -0.5398 0.5688 -4.3698
H -0.7473 -1.2941 -0.3873
C -0.0240 1.0470 0.7094
H -1.2198 2.1066 -3.8518
C -0.7366 -1.4163 3.1287
H 1.3981 0.7295 2.2838
H 1.7764 -1.6843 1.2908
H 0.2901 2.0841 0.6012
N 0.0775 -0.8798 2.1887
C 0.3381 0.5386 2.0951
H 1.4578 1.0518 -1.9900
C -0.4209 1.3936 -3.6696
H -1.1043 0.9803 0.5506
O -1.6469 0.5148 -1.8079
N 0.7106 0.2474 -0.2745
C 0.3237 -1.1664 -0.2070
H 0.3297 -2.7179 1.2994
O -1.0012 -2.5966 3.2381
H -0.2487 1.0559 2.8531
C -0.5736 0.8552 -2.2679

Frequencies (harmonic, cm-1): 31, 58, 83, 104, 110, 198, 222, 288, 292, 338, 348, 376, 410, 416, 472, 498, 564, 648, 667, 716, 799, 845, 861, 957, 980, 1002, 1023, 1035, 1049, 1057, 1089, 1120, 1180, 1184, 1226, 1229, 1283, 1289, 1317, 1340, 1360, 1389, 1400, 1405, 1418, 1427, 1478, 1482, 1489, 1495, 1497, 1505, 1516, 1519, 1749, 1754, 2979, 3023, 3029, 3031, 3038, 3058, 3102, 3106, 3107, 3138, 3138, 3158, 3647
Zero-point energy: 133.2 kcal/mol
Entropy at 298.15 K (vibrations below 60 cm^-1 counted as 60): 454.3 J/(mol K)
Rotational constants (GHz): 2.342, 0.470, 0.456

COc1cnc(/N=C/c2ncccc2C(N)=O)[nH]1, C11H11N5O2

29
COc1cnc(/N=C/c2ncccc2C(N)=O)[nH]1
H 3.5499 -4.9673 -0.5786
C -0.6647 -3.3019 0.0418
H -1.5297 5.8138 -0.3012
H -2.5161 -2.5626 -0.0812
H -0.0657 4.3207 1.2423
H 4.6298 -2.7267 -0.3060
H -2.2193 1.4809 -0.9647
N -1.5531 -2.3376 -0.2571
C 1.5793 -4.1519 -0.3086
O -2.5629 4.0205 -0.3788
C 3.5543 -2.8384 -0.2617
C 1.5159 -1.7815 0.0100
H -1.2533 -1.3765 -0.3789
H -3.3094 5.8909 -0.2981
H 1.7592 0.2537 0.6626
C 1.0132 -0.4091 0.2300
N 0.2970 2.2432 0.8212
C 0.8147 -2.9997 -0.1066
O -1.0025 -4.4273 0.3754
C -0.4089 3.4275 0.7543
N -0.1357 0.0373 -0.1182
N -1.5392 1.9324 -0.3803
C -1.5439 3.2400 0.0076
N 2.8632 -1.7296 -0.0370
H 1.0547 -5.0939 -0.3624
C 2.9545 -4.0821 -0.4124
C -0.3986 1.3764 0.1326
H -2.4384 5.3881 1.1720
C -2.4443 5.3605 0.0820

Frequencies (harmonic, cm-1): 20, 36, 55, 59, 80, 108, 140, 178, 200, 221, 239, 269, 290, 314, 385, 399, 406, 465, 487, 509, 524, 532, 587, 624, 628, 667, 678, 696, 716, 736, 772, 784, 789, 826, 845, 915, 985, 1002, 1011, 1018, 1046, 1072, 1088, 1113, 1157, 1175, 1180, 1188, 1207, 1221, 1242, 1260, 1299, 1309, 1379, 1401, 1448, 1466, 1472, 1483, 1488, 1501, 1516, 1523, 1599, 1630, 1639, 1658, 1669, 1739, 3034, 3106, 3129, 3174, 3178, 3208, 3223, 3275, 3398, 3670, 3672
Zero-point energy: 139.3 kcal/mol
Entropy at 298.15 K (vibrations below 60 cm^-1 counted as 60): 535.3 J/(mol K)
Rotational constants (GHz): 1.037, 0.181, 0.157